## Computed geometry (gas phase, Å, at the energy minimum)

### CC(=[N+]=[N-])c1ccc(C#N)cc1, C9H7N3

Rotational constants (GHz): 2.710, 0.487, 0.414

19
CC(=[N+]=[N-])c1ccc(C#N)cc1
N 3.76 2.90 -1.50
C 0.30 0.78 1.12
C 1.22 0.49 -1.49
C 0.18 -0.30 -1.04
C -2.08 -2.04 -0.13
H 1.79 2.30 1.32
C 2.89 2.25 -1.12
N -2.17 -0.70 3.01
C -0.30 -0.17 0.27
N -1.82 -0.85 1.94
H -2.87 -2.53 0.43
H -0.05 0.91 2.13
H -1.37 -2.80 -0.47
C 1.34 1.57 0.66
C 1.81 1.43 -0.64
H 1.59 0.38 -2.50
H -2.53 -1.58 -1.02
H -0.27 -1.02 -1.70
C -1.40 -1.01 0.72

### CC(=[N+]=[N-])c1ccc(Cl)cc1, C8H7ClN2

Rotational constants (GHz): 2.713, 0.466, 0.398

18
CC(=[N+]=[N-])c1ccc(Cl)cc1
C -1.04 0.24 1.03
C 0.98 0.62 -0.22
H 0.56 -1.00 -2.72
H -1.44 1.64 2.60
C 1.26 1.73 0.56
C -0.17 -0.15 -0.00
H 2.15 2.32 0.39
H 1.67 0.35 -1.00
H 1.47 -2.00 -1.58
N -1.50 -2.00 -0.61
C 0.47 -1.77 -1.95
C -0.42 -1.31 -0.84
H 0.07 -2.66 -2.42
N -2.46 -2.58 -0.38
C -0.77 1.35 1.81
H -1.93 -0.34 1.22
Cl 0.72 3.48 2.55
C 0.38 2.09 1.57